Bond dissociation enthalpies, computed (isolated molecules, 298.15 K, some bonds left out, machine-learned potential, ±0.02 eV):

CSCOCNC(C)=O

{"bond": "C-S", "radicals_formed": "C[S] + [CH2]OCNC(C)=O", "bond_dissociation_enthalpy_ev": 3.152}
{"bond": "C-O", "radicals_formed": "[CH2]SC + CC(=O)NC[O]", "bond_dissociation_enthalpy_ev": 3.456}
{"bond": "C-O", "radicals_formed": "CSC[O] + [CH2]NC(C)=O", "bond_dissociation_enthalpy_ev": 3.536}
{"bond": "C-C", "radicals_formed": "CSCOCN[C]=O + [CH3]", "bond_dissociation_enthalpy_ev": 3.848}
{"bond": "C-H", "radicals_formed": "CS[CH]OCNC(C)=O + [H]", "bond_dissociation_enthalpy_ev": 4.048}
{"bond": "C-H", "radicals_formed": "[CH2]SCOCNC(C)=O + [H]", "bond_dissociation_enthalpy_ev": 4.092}
{"bond": "C-H", "radicals_formed": "CSCO[CH]NC(C)=O + [H]", "bond_dissociation_enthalpy_ev": 4.129}
{"bond": "C-N", "radicals_formed": "CSCOC[NH] + C[C]=O", "bond_dissociation_enthalpy_ev": 4.160}
{"bond": "C-N", "radicals_formed": "[CH2]OCSC + CC([NH])=O", "bond_dissociation_enthalpy_ev": 4.173}
{"bond": "C-H", "radicals_formed": "[CH2]C(=O)NCOCSC + [H]", "bond_dissociation_enthalpy_ev": 4.290}
{"bond": "N-H", "radicals_formed": "CSCOC[N]C(C)=O + [H]", "bond_dissociation_enthalpy_ev": 4.761}

CSCOCS

{"bond": "C-S", "radicals_formed": "C[S] + [CH2]OCS", "bond_dissociation_enthalpy_ev": 3.141}
{"bond": "C-S", "radicals_formed": "[CH2]OCSC + [SH]", "bond_dissociation_enthalpy_ev": 3.184}
{"bond": "C-S", "radicals_formed": "[CH3] + [S]COCS", "bond_dissociation_enthalpy_ev": 3.217}
{"bond": "C-O", "radicals_formed": "CSC[O] + [CH2]S", "bond_dissociation_enthalpy_ev": 3.460}
{"bond": "C-O", "radicals_formed": "[CH2]SC + [O]CS", "bond_dissociation_enthalpy_ev": 3.460}
{"bond": "S-H", "radicals_formed": "CSCOC[S] + [H]", "bond_dissociation_enthalpy_ev": 3.777}
{"bond": "C-H", "radicals_formed": "CSCO[CH]S + [H]", "bond_dissociation_enthalpy_ev": 4.085}
{"bond": "C-H", "radicals_formed": "[CH2]SCOCS + [H]", "bond_dissociation_enthalpy_ev": 4.107}
{"bond": "C-H", "radicals_formed": "CS[CH]OCS + [H]", "bond_dissociation_enthalpy_ev": 4.118}

CSCOCSC

{"bond": "C-S", "radicals_formed": "C[S] + [CH2]OCSC", "bond_dissociation_enthalpy_ev": 3.132}
{"bond": "C-S", "radicals_formed": "[CH3] + CSCOC[S]", "bond_dissociation_enthalpy_ev": 3.215}
{"bond": "C-O", "radicals_formed": "[CH2]SC + CSC[O]", "bond_dissociation_enthalpy_ev": 3.418}
{"bond": "C-H", "radicals_formed": "CS[CH]OCSC + [H]", "bond_dissociation_enthalpy_ev": 4.079}
{"bond": "C-H", "radicals_formed": "[CH2]SCOCSC + [H]", "bond_dissociation_enthalpy_ev": 4.106}

CSCOCc1ccccc1

{"bond": "C-S", "radicals_formed": "C[S] + [CH2]OCc1ccccc1", "bond_dissociation_enthalpy_ev": 3.126}
{"bond": "C-O", "radicals_formed": "CSC[O] + [CH2]c1ccccc1", "bond_dissociation_enthalpy_ev": 3.150}
{"bond": "C-S", "radicals_formed": "[CH3] + [S]COCc1ccccc1", "bond_dissociation_enthalpy_ev": 3.217}
{"bond": "C-O", "radicals_formed": "[CH2]SC + [O]Cc1ccccc1", "bond_dissociation_enthalpy_ev": 3.466}
{"bond": "C-H", "radicals_formed": "CSCO[CH]c1ccccc1 + [H]", "bond_dissociation_enthalpy_ev": 3.661}
{"bond": "C-H", "radicals_formed": "CS[CH]OCc1ccccc1 + [H]", "bond_dissociation_enthalpy_ev": 4.072}
{"bond": "C-H", "radicals_formed": "[CH2]SCOCc1ccccc1 + [H]", "bond_dissociation_enthalpy_ev": 4.096}
{"bond": "C-C", "radicals_formed": "[CH2]OCSC + [c]1ccccc1", "bond_dissociation_enthalpy_ev": 4.346}
{"bond": "C-H", "radicals_formed": "CSCOCc1c[c]ccc1 + [H]", "bond_dissociation_enthalpy_ev": 4.886}
{"bond": "C-H", "radicals_formed": "CSCOCc1cc[c]cc1 + [H]", "bond_dissociation_enthalpy_ev": 4.890}
{"bond": "C-H", "radicals_formed": "CSCOCc1[c]cccc1 + [H]", "bond_dissociation_enthalpy_ev": 4.902}

C[Si](C)(C)COCC(N)=O

{"bond": "C-O", "radicals_formed": "C[Si](C)(C)C[O] + [CH2]C(N)=O", "bond_dissociation_enthalpy_ev": 3.200}
{"bond": "C-O", "radicals_formed": "[CH2][Si](C)(C)C + NC(=O)C[O]", "bond_dissociation_enthalpy_ev": 3.459}
{"bond": "C-Si", "radicals_formed": "C[Si](C)C + [CH2]OCC(N)=O", "bond_dissociation_enthalpy_ev": 3.680}
{"bond": "C-C", "radicals_formed": "[CH2]OC[Si](C)(C)C + N[C]=O", "bond_dissociation_enthalpy_ev": 3.683}
{"bond": "C-H", "radicals_formed": "C[Si](C)(C)CO[CH]C(N)=O + [H]", "bond_dissociation_enthalpy_ev": 3.855}
{"bond": "C-H", "radicals_formed": "C[Si](C)(C)[CH]OCC(N)=O + [H]", "bond_dissociation_enthalpy_ev": 3.956}
{"bond": "C-Si", "radicals_formed": "[CH3] + C[Si](C)COCC(N)=O", "bond_dissociation_enthalpy_ev": 4.055}
{"bond": "C-N", "radicals_formed": "C[Si](C)(C)COC[C]=O + [NH2]", "bond_dissociation_enthalpy_ev": 4.364}
{"bond": "C-H", "radicals_formed": "[CH2][Si](C)(C)COCC(N)=O + [H]", "bond_dissociation_enthalpy_ev": 4.386}
{"bond": "N-H", "radicals_formed": "C[Si](C)(C)COCC([NH])=O + [H]", "bond_dissociation_enthalpy_ev": 4.989}

C[Si](C)(C)COCCCl

{"bond": "C-O", "radicals_formed": "C[Si](C)(C)C[O] + [CH2]CCl", "bond_dissociation_enthalpy_ev": 3.281}
{"bond": "C-O", "radicals_formed": "[CH2][Si](C)(C)C + [O]CCCl", "bond_dissociation_enthalpy_ev": 3.470}
{"bond": "C-Si", "radicals_formed": "C[Si](C)C + [CH2]OCCCl", "bond_dissociation_enthalpy_ev": 3.666}
{"bond": "C-Cl", "radicals_formed": "[CH2]COC[Si](C)(C)C + [Cl]", "bond_dissociation_enthalpy_ev": 3.681}
{"bond": "C-C", "radicals_formed": "[CH2]OC[Si](C)(C)C + [CH2]Cl", "bond_dissociation_enthalpy_ev": 3.698}
{"bond": "C-H", "radicals_formed": "C[Si](C)(C)[CH]OCCCl + [H]", "bond_dissociation_enthalpy_ev": 3.946}
{"bond": "C-H", "radicals_formed": "C[Si](C)(C)CO[CH]CCl + [H]", "bond_dissociation_enthalpy_ev": 4.001}
{"bond": "C-Si", "radicals_formed": "[CH3] + C[Si](C)COCCCl", "bond_dissociation_enthalpy_ev": 4.036}
{"bond": "C-H", "radicals_formed": "C[Si](C)(C)COC[CH]Cl + [H]", "bond_dissociation_enthalpy_ev": 4.273}
{"bond": "C-H", "radicals_formed": "[CH2][Si](C)(C)COCCCl + [H]", "bond_dissociation_enthalpy_ev": 4.385}

C[Si](C)(C)COCc1ccncc1

{"bond": "C-O", "radicals_formed": "C[Si](C)(C)C[O] + [CH2]c1ccncc1", "bond_dissociation_enthalpy_ev": 2.809}
{"bond": "C-O", "radicals_formed": "[CH2][Si](C)(C)C + [O]Cc1ccncc1", "bond_dissociation_enthalpy_ev": 3.493}
{"bond": "C-H", "radicals_formed": "C[Si](C)(C)CO[CH]c1ccncc1 + [H]", "bond_dissociation_enthalpy_ev": 3.591}
{"bond": "C-Si", "radicals_formed": "C[Si](C)C + [CH2]OCc1ccncc1", "bond_dissociation_enthalpy_ev": 3.690}
{"bond": "C-H", "radicals_formed": "C[Si](C)(C)[CH]OCc1ccncc1 + [H]", "bond_dissociation_enthalpy_ev": 3.943}
{"bond": "C-Si", "radicals_formed": "[CH3] + C[Si](C)COCc1ccncc1", "bond_dissociation_enthalpy_ev": 4.038}
{"bond": "C-C", "radicals_formed": "[CH2]OC[Si](C)(C)C + [c]1ccncc1", "bond_dissociation_enthalpy_ev": 4.304}
{"bond": "C-H", "radicals_formed": "[CH2][Si](C)(C)COCc1ccncc1 + [H]", "bond_dissociation_enthalpy_ev": 4.385}
{"bond": "C-H", "radicals_formed": "C[Si](C)(C)COCc1c[c]ncc1 + [H]", "bond_dissociation_enthalpy_ev": 4.654}
{"bond": "C-H", "radicals_formed": "C[Si](C)(C)COCc1[c]cncc1 + [H]", "bond_dissociation_enthalpy_ev": 4.902}

Cc1ccc(COCP(C)C)cc1

{"bond": "C-O", "radicals_formed": "[CH2]c1ccc(C)cc1 + CP(C)C[O]", "bond_dissociation_enthalpy_ev": 2.852}
{"bond": "C-P", "radicals_formed": "[CH2]OCc1ccc(C)cc1 + C[P]C", "bond_dissociation_enthalpy_ev": 3.002}
{"bond": "C-P", "radicals_formed": "C[P]COCc1ccc(C)cc1 + [CH3]", "bond_dissociation_enthalpy_ev": 3.282}
{"bond": "C-O", "radicals_formed": "Cc1ccc(C[O])cc1 + [CH2]P(C)C", "bond_dissociation_enthalpy_ev": 3.457}
{"bond": "C-H", "radicals_formed": "Cc1ccc([CH]OCP(C)C)cc1 + [H]", "bond_dissociation_enthalpy_ev": 3.639}
{"bond": "C-H", "radicals_formed": "[CH2]c1ccc(COCP(C)C)cc1 + [H]", "bond_dissociation_enthalpy_ev": 3.876}
{"bond": "C-H", "radicals_formed": "Cc1ccc(CO[CH]P(C)C)cc1 + [H]", "bond_dissociation_enthalpy_ev": 3.995}
{"bond": "C-H", "radicals_formed": "[CH2]P(C)COCc1ccc(C)cc1 + [H]", "bond_dissociation_enthalpy_ev": 4.268}
{"bond": "C-C", "radicals_formed": "Cc1cc[c]cc1 + [CH2]OCP(C)C", "bond_dissociation_enthalpy_ev": 4.339}
{"bond": "C-C", "radicals_formed": "[CH3] + CP(C)COCc1cc[c]cc1", "bond_dissociation_enthalpy_ev": 4.484}
{"bond": "C-H", "radicals_formed": "Cc1[c]cc(COCP(C)C)cc1 + [H]", "bond_dissociation_enthalpy_ev": 4.873}
{"bond": "C-H", "radicals_formed": "Cc1c[c]c(COCP(C)C)cc1 + [H]", "bond_dissociation_enthalpy_ev": 4.906}